Bond lengths and angles (computed, gas phase, atoms numbered as in the SMILES, hydrogens last)

Sc1ccc(CC[C@@]23CC[C@H]2CCCN3)c(Cl)c1

bond: length (Å)
S1-C2: 1.764
C2:C3: 1.394
C3:C4: 1.387
C4:C5: 1.397
C5-C6: 1.502
C6-C7: 1.534
C7-C8: 1.537
C8-C9: 1.552
C9-C10: 1.563
C10-C11: 1.542
C11-C12: 1.508
C12-C13: 1.545
C13-C14: 1.547
C14-N15: 1.479
C5:C16: 1.394
C16-Cl17: 1.738
C16:C18: 1.389
C18:C2: 1.392
C11-C8: 1.534
N15-C8: 1.461
S1-H19: 1.336
C3-H20: 1.081
C4-H21: 1.081
C6-H22: 1.089
C6-H23: 1.091
C7-H24: 1.090
C7-H25: 1.091
C9-H26: 1.091
C9-H27: 1.087
C10-H28: 1.087
C10-H29: 1.088
C11-H30: 1.098
C12-H31: 1.091
C12-H32: 1.091
C13-H33: 1.092
C13-H34: 1.094
C14-H35: 1.090
C14-H36: 1.091
N15-H37: 1.015
C18-H38: 1.081

angle: value (degrees)
S1-C2-C3: 122.9
S1-C2-C18: 117.7
C3-C2-C18: 119.4
C2-C3-C4: 119.9
C3-C4-C5: 122.2
C4-C5-C6: 120.6
C4-C5-C16: 116.5
C6-C5-C16: 122.9
C5-C6-C7: 114.3
C6-C7-C8: 113.8
C7-C8-C9: 109.7
C7-C8-C11: 113.7
C7-C8-N15: 109.3
C9-C8-C11: 86.5

Sc1ccc(Cl)c(Br)c1

bond: length (Å)
S1-C2: 1.761
C2:C3: 1.396
C3:C4: 1.384
C4:C5: 1.392
C5-Cl6: 1.721
C5:C7: 1.392
C7-Br8: 1.879
C7:C9: 1.391
C9:C2: 1.391
S1-H10: 1.336
C3-H11: 1.081
C4-H12: 1.080
C9-H13: 1.080

angle: value (degrees)
S1-C2-C3: 117.9
S1-C2-C9: 122.7
C3-C2-C9: 119.5
C2-C3-C4: 120.1
C3-C4-C5: 120.6
C4-C5-Cl6: 119.0
C4-C5-C7: 119.2
Cl6-C5-C7: 121.8
C5-C7-Br8: 121.4
C5-C7-C9: 120.4
Br8-C7-C9: 118.2
C7-C9-C2: 120.1

Sc1ccc(NCc2ccncn2)cc1

bond: length (Å)
S1-C2: 1.776
C2:C3: 1.390
C3:C4: 1.392
C4:C5: 1.397
C5-N6: 1.389
N6-C7: 1.443
C7-C8: 1.509
C8:C9: 1.388
C9:C10: 1.387
C10:N11: 1.335
N11:C12: 1.333
C12:N13: 1.331
C5:C14: 1.402
C14:C15: 1.383
C15:C2: 1.397
N13:C8: 1.337
S1-H16: 1.339
C3-H17: 1.081
C4-H18: 1.080
N6-H19: 1.004
C7-H20: 1.095
C7-H21: 1.090
C9-H22: 1.079
C10-H23: 1.082
C12-H24: 1.082
C14-H25: 1.083
C15-H26: 1.081

angle: value (degrees)
S1-C2-C3: 120.2
S1-C2-C15: 120.9
C3-C2-C15: 118.8
C2-C3-C4: 121.0
C3-C4-C5: 120.2
C4-C5-N6: 122.0
C4-C5-C14: 118.7
N6-C5-C14: 119.3
C5-N6-C7: 120.6
N6-C7-C8: 113.9
C7-C8-C9: 123.1
C7-C8-N13: 115.3
C9-C8-N13: 121.6
C8-C9-C10: 116.7

Sc1ccc2c(c1)CCC2

bond: length (Å)
S1-C2: 1.766
C2:C3: 1.396
C3:C4: 1.392
C4:C5: 1.388
C5:C6: 1.394
C6:C7: 1.387
C6-C8: 1.507
C8-C9: 1.539
C9-C10: 1.539
C7:C2: 1.396
C10-C5: 1.507
S1-H11: 1.336
C3-H12: 1.082
C4-H13: 1.082
C7-H14: 1.083
C8-H15: 1.094
C8-H16: 1.089
C9-H17: 1.090
C9-H18: 1.088
C10-H19: 1.093
C10-H20: 1.089

angle: value (degrees)
S1-C2-C3: 117.4
S1-C2-C7: 122.5
C3-C2-C7: 120.2
C2-C3-C4: 120.4
C3-C4-C5: 119.5
C4-C5-C6: 120.0
C4-C5-C10: 129.6
C6-C5-C10: 110.4
C5-C6-C7: 121.0
C5-C6-C8: 110.2
C7-C6-C8: 128.7
C6-C7-C2: 118.9
C6-C8-C9: 102.6
C8-C9-C10: 104.9

Sc1ccc2c(c1)CCN2

bond: length (Å)
S1-C2: 1.777
C2:C3: 1.394
C3:C4: 1.394
C4:C5: 1.388
C5:C6: 1.398
C6:C7: 1.380
C6-C8: 1.507
C8-C9: 1.536
C9-N10: 1.471
C7:C2: 1.401
N10-C5: 1.397
S1-H11: 1.339
C3-H12: 1.081
C4-H13: 1.081
C7-H14: 1.082
C8-H15: 1.087
C8-H16: 1.092
C9-H17: 1.087
C9-H18: 1.095
N10-H19: 1.007

angle: value (degrees)
S1-C2-C3: 119.9
S1-C2-C7: 120.1
C3-C2-C7: 119.9
C2-C3-C4: 121.2
C3-C4-C5: 118.2
C4-C5-C6: 121.1
C4-C5-N10: 128.5
C6-C5-N10: 110.4
C5-C6-C7: 120.5
C5-C6-C8: 108.1
C7-C6-C8: 131.3
C6-C7-C2: 119.1
C6-C8-C9: 101.6
C8-C9-N10: 103.2

Sc1ccc2cncnc2c1

bond: length (Å)
S1-C2: 1.758
C2:C3: 1.422
C3:C4: 1.367
C4:C5: 1.414
C5:C6: 1.410
C6:N7: 1.313
N7:C8: 1.360
C8:N9: 1.311
N9:C10: 1.363
C10:C11: 1.412
C11:C2: 1.374
C10:C5: 1.410
S1-H12: 1.337
C3-H13: 1.081
C4-H14: 1.082
C6-H15: 1.085
C8-H16: 1.082
C11-H17: 1.081

angle: value (degrees)
S1-C2-C3: 116.1
S1-C2-C11: 123.3
C3-C2-C11: 120.6
C2-C3-C4: 120.3
C3-C4-C5: 120.0
C4-C5-C6: 124.0
C4-C5-C10: 119.7
C6-C5-C10: 116.3
C5-C6-N7: 122.9
C6-N7-C8: 115.7
N7-C8-N9: 127.9
C8-N9-C10: 116.3
N9-C10-C11: 119.3
N9-C10-C5: 121.0